**Isomers (computed, isolated molecules, 298.15 K)**

C10H8Cl2N5PS (±1.2 kJ/mol)

{"isomer": "C#Cn1nnc(/C(=C(\\Cl)c2cc(Cl)sn2)P(C)C)n1", "delta_h_relative_to_the_lowest_isomer_listed_kj_per_mol": 0}
{"isomer": "C#Cn1nnc(/C(=C(/Cl)c2cc(Cl)sn2)P(C)C)n1", "delta_h_relative_to_the_lowest_isomer_listed_kj_per_mol": 2}

C5H6FNO3 (±0.8 kJ/mol)

{"isomer": "O=C(/C=C\\C[N+](=O)[O-])CF", "delta_h_relative_to_the_lowest_isomer_listed_kj_per_mol": 0}
{"isomer": "O=C(/C=C/C[N+](=O)[O-])CF", "delta_h_relative_to_the_lowest_isomer_listed_kj_per_mol": 2}

C4H6O5 (±1.7 kJ/mol)

{"isomer": "O=C(O)COC(=O)CO", "delta_h_relative_to_the_lowest_isomer_listed_kj_per_mol": 0}
{"isomer": "O=CC(O)(O)CC(=O)O", "delta_h_relative_to_the_lowest_isomer_listed_kj_per_mol": 7}
{"isomer": "O=C(O)[C@H](O)C(=O)CO", "delta_h_relative_to_the_lowest_isomer_listed_kj_per_mol": 24}
{"isomer": "O=C[C@H](O)[C@H](O)C(=O)O", "delta_h_relative_to_the_lowest_isomer_listed_kj_per_mol": 38}
{"isomer": "COC(=O)CC(=O)OO", "delta_h_relative_to_the_lowest_isomer_listed_kj_per_mol": 247}
{"isomer": "O=C(O)C[C@H]1COOO1", "delta_h_relative_to_the_lowest_isomer_listed_kj_per_mol": 492}
{"isomer": "CC(=O)O[C@H]1COOO1", "delta_h_relative_to_the_lowest_isomer_listed_kj_per_mol": 520}
{"isomer": "COC(=O)[C@H]1COOO1", "delta_h_relative_to_the_lowest_isomer_listed_kj_per_mol": 557}

C15H22N2O (±1.2 kJ/mol)

{"isomer": "c1ccc(CO[C@]23CCCC[C@@H]2CNCC3)nc1", "delta_h_relative_to_the_lowest_isomer_listed_kj_per_mol": 0}
{"isomer": "c1ccc(CO[C@]23CCCC[C@H]2CNCC3)nc1", "delta_h_relative_to_the_lowest_isomer_listed_kj_per_mol": 31}

C6H8N2O (±0.8 kJ/mol)

{"isomer": "C=C(C)C/C(C#N)=N/O", "delta_h_relative_to_the_lowest_isomer_listed_kj_per_mol": 0}
{"isomer": "C=C(C)C/C(C#N)=N\\O", "delta_h_relative_to_the_lowest_isomer_listed_kj_per_mol": 1}

C12H16N2O2 (±1.1 kJ/mol)

{"isomer": "C(=C/[C@H]1CC[C@@H]2CCC[C@@H]21)/Oc1conn1", "delta_h_relative_to_the_lowest_isomer_listed_kj_per_mol": 0}
{"isomer": "C(=C/[C@H]1CC[C@H]2CCC[C@H]21)/Oc1conn1", "delta_h_relative_to_the_lowest_isomer_listed_kj_per_mol": 5}
{"isomer": "C(=C/[C@H]1CC[C@H]2CCC[C@@H]21)/Oc1conn1", "delta_h_relative_to_the_lowest_isomer_listed_kj_per_mol": 37}
{"isomer": "C(=C/[C@H]1CC[C@@H]2CCC[C@H]21)/Oc1conn1", "delta_h_relative_to_the_lowest_isomer_listed_kj_per_mol": 42}